# Calculated electron affinities of radicals (gas phase, 298.15 K, machine-learned potential, ±0.5 kcal/mol)

radical,anion,electron affinity (kcal/mol)
[O]C(=O)N1CCC(F)C1,O=C([O-])N1CCC(F)C1,78.0